Heats of reaction (calculated, gas phase, 298.15 K, from a machine-learned potential, ±0.5 kcal/mol)

| reaction | type | heat of reaction (kcal/mol) | ΔG (kcal/mol) |
| --- | --- | --- | --- |
| C=CCCC(N)=O + hydrogen chloride, Cl → NC(=O)CCCCCl | addition of hydrogen chloride to the C=C bond | -15.4 | -4.2 |
| C=CCCC(N)=O + hydrogen, [H][H] → CCCCC(N)=O | hydrogenation of the C=C bond | -30.1 | -21.2 |